**Electron affinities of radicals, calculated (isolated molecules, 298.15 K, from a machine-learned potential, ±0.02 eV)**

radical: anion; electron affinity (eV)
- C=CN(C)[CH]C#N: C=CN(C)[CH-]C#N; 1.230
- [O]Cc1nccc(S)n1: [O-]Cc1nccc(S)n1; 2.181
- [CH2]C(=O)CCON=O: [CH2-]C(=O)CCON=O; 2.254
- CC(=O)[CH]CON=O: CC(=O)[CH-]CON=O; 2.383
- OCc1nccc([S])n1: OCc1nccc([S-])n1; 3.360